**Conformers (computed, gas phase, atoms numbered as in the SMILES, hydrogens last, from a machine-learned potential, ±0.4 kJ/mol)**

C1C[C@H]2SCC[C@H]2CN1

conformer: shape | energy above the lowest (kJ/mol)
- 1: S4 on C3 equatorial; C6 on C7 axial | 0.00
- 2: S4 on C3 equatorial; C6 on C7 axial | 3.32
- 3: differs in other angles | 18.13
- 4: differs in other angles | 21.44

COC[SiH2]COC(C)=O

- 1: C1-O2-C3-Si4 170°; O2-C3-Si4-C5 -67°; C3-Si4-C5-O6 53°; Si4-C5-O6-C7 -85°; C5-O6-C7-C8 174° | 0.00
- 2: C1-O2-C3-Si4 -179°; O2-C3-Si4-C5 50°; C3-Si4-C5-O6 111°; Si4-C5-O6-C7 -56°; C5-O6-C7-C8 180° | 2.11
- 3: C1-O2-C3-Si4 179°; O2-C3-Si4-C5 -174°; C3-Si4-C5-O6 -68°; Si4-C5-O6-C7 83°; C5-O6-C7-C8 179° | 6.29
- 4: C1-O2-C3-Si4 179°; O2-C3-Si4-C5 -55°; C3-Si4-C5-O6 -64°; Si4-C5-O6-C7 -87°; C5-O6-C7-C8 -179° | 6.92
- 5: C1-O2-C3-Si4 -180°; O2-C3-Si4-C5 57°; C3-Si4-C5-O6 176°; Si4-C5-O6-C7 -177°; C5-O6-C7-C8 180° | 7.70

OC[C@H]1C[C@H]2CCCO[C@]2(S)O1

- 1: H13-O1-C2-C3 -44°; O1-C2-C3-C4 -47°; O9-C10-S11-H26 -56°; C4 on C5 equatorial; S11 on C10 axial; O12 on C10 equatorial | 0.00
- 2: H13-O1-C2-C3 54°; O1-C2-C3-C4 -178°; O9-C10-S11-H26 -68°; C4 on C5 equatorial; S11 on C10 axial; O12 on C10 equatorial | 0.77
- 3: H13-O1-C2-C3 -60°; O1-C2-C3-C4 -60°; O9-C10-S11-H26 176°; C4 on C5 equatorial; S11 on C10 axial; O12 on C10 equatorial | 4.29
- 4: H13-O1-C2-C3 56°; O1-C2-C3-C4 -178°; O9-C10-S11-H26 69°; C4 on C5 equatorial; S11 on C10 axial; O12 on C10 equatorial | 6.99
- 5: H13-O1-C2-C3 180°; O1-C2-C3-C4 65°; O9-C10-S11-H26 -69°; C4 on C5 equatorial; S11 on C10 axial; O12 on C10 equatorial | 8.81

CC(=O)CCC(=N)C(F)(F)F

- 1: C1-C2-C4-C5 155°; C2-C4-C5-C6 -69°; C4-C5-C6-N7 -1°; C5-C6-C8-F9 179° | 0.00
- 2: C1-C2-C4-C5 180°; C2-C4-C5-C6 180°; C4-C5-C6-N7 0°; C5-C6-C8-F9 180° | 4.38
- 3: C1-C2-C4-C5 -174°; C2-C4-C5-C6 74°; C4-C5-C6-N7 -84°; C5-C6-C8-F9 -54°; hydrogen bond N7-H···O3 2.27 Å | 9.38
- 4: C1-C2-C4-C5 -175°; C2-C4-C5-C6 180°; C4-C5-C6-N7 -84°; C5-C6-C8-F9 -54° | 9.71